Effects of one substituent (computed, isolated molecules, 298.15 K, machine-learned potential, ±2 kJ/mol):

Addition of hydrogen cyanide to the carbonyl group with C#N

substituent	molecule	product	reaction enthalpy (kJ/mol)
methoxy	COCC(=O)c1cccc(O)c1	COCC(O)(C#N)c1cccc(O)c1	-48
aminomethyl	NCCC(=O)c1cccc(O)c1	N#CC(O)(CCN)c1cccc(O)c1	-45
acetoxy	CC(=O)OCC(=O)c1cccc(O)c1	CC(=O)OCC(O)(C#N)c1cccc(O)c1	-40
H	CC(=O)c1cccc(O)c1	CC(O)(C#N)c1cccc(O)c1	-32
trifluoromethyl	O=C(CC(F)(F)F)c1cccc(O)c1	N#CC(O)(CC(F)(F)F)c1cccc(O)c1	-30

Bond dissociation enthalpy

substituent	molecule	product	bond dissociation enthalpy (kJ/mol)
4-pyridyl	CC(=O)OC(CC(C)C)c1ccncc1	CC(=O)O[C](CC(C)C)c1ccncc1 + [H]	369
propynyl	CC#CC(CC(C)C)OC(C)=O	CC#C[C](CC(C)C)OC(C)=O + [H]	369
silyl	CC(=O)OC([SiH3])CC(C)C	CC(=O)O[C]([SiH3])CC(C)C + [H]	378
methylthio	CSC(CC(C)C)OC(C)=O	CS[C](CC(C)C)OC(C)=O + [H]	399
isopropyl	CC(=O)OC(CC(C)C)C(C)C	CC(=O)O[C](CC(C)C)C(C)C + [H]	415

substituent	molecule	product	bond dissociation enthalpy (kJ/mol)
cyanomethyl	C[Si](C)(C)CN(C=O)CCC#N	C[Si](C)(C)C[N]CCC#N + [CH]=O	372
2-oxopropyl	CC(=O)CCN(C=O)C[Si](C)(C)C	CC(=O)CC[N]C[Si](C)(C)C + [CH]=O	374
isopropyl	CC(C)CN(C=O)C[Si](C)(C)C	CC(C)C[N]C[Si](C)(C)C + [CH]=O	377
H	CN(C=O)C[Si](C)(C)C	C[N]C[Si](C)(C)C + [CH]=O	380
2-furyl	C[Si](C)(C)CN(C=O)Cc1ccco1	C[Si](C)(C)C[N]Cc1ccco1 + [CH]=O	382